Computed conformers (isolated molecules, atoms numbered as in the SMILES, hydrogens last, ±0.4 kJ/mol)

NC/C=C\C=C/Br:

conformer	shape	energy above the lowest (kJ/mol)
1	H8-N1-C2-C3 63°; N1-C2-C3-C4 113°; C3-C4-C5-C6 179°	0.00
2	H8-N1-C2-C3 -66°; N1-C2-C3-C4 124°; C3-C4-C5-C6 180°	0.08
3	H8-N1-C2-C3 172°; N1-C2-C3-C4 64°; C3-C4-C5-C6 175°	3.88
4	H8-N1-C2-C3 173°; N1-C2-C3-C4 121°; C3-C4-C5-C6 178°	5.75
5	H8-N1-C2-C3 174°; N1-C2-C3-C4 135°; C3-C4-C5-C6 56°	11.98

NC/C=C\C=C/C(F)(F)F:

conformer	shape	energy above the lowest (kJ/mol)
1	H11-N1-C2-C3 63°; N1-C2-C3-C4 117°; C3-C4-C5-C6 180°; C5-C6-C7-F8 61°	0.00
2	H11-N1-C2-C3 -67°; N1-C2-C3-C4 125°; C3-C4-C5-C6 179°; C5-C6-C7-F8 -124°	2.76
3	H11-N1-C2-C3 -53°; N1-C2-C3-C4 -63°; C3-C4-C5-C6 -177°; C5-C6-C7-F8 -61°	3.36
4	H11-N1-C2-C3 180°; N1-C2-C3-C4 144°; C3-C4-C5-C6 177°; C5-C6-C7-F8 63°	5.41
5	H11-N1-C2-C3 169°; N1-C2-C3-C4 114°; C3-C4-C5-C6 176°; C5-C6-C7-F8 63°	5.69

NC/C=C/C=C/C1CCC1:

conformer	shape	energy above the lowest (kJ/mol)
1	H11-N1-C2-C3 -65°; N1-C2-C3-C4 124°; C3-C4-C5-C6 180°; C5-C6-C7-C8 129°	0.00
2	H11-N1-C2-C3 -53°; N1-C2-C3-C4 117°; C3-C4-C5-C6 -180°; C5-C6-C7-C8 -128°	0.16
3	H11-N1-C2-C3 59°; N1-C2-C3-C4 0°; C3-C4-C5-C6 -180°; C5-C6-C7-C8 -127°	0.38
4	H11-N1-C2-C3 64°; N1-C2-C3-C4 116°; C3-C4-C5-C6 180°; C5-C6-C7-C8 53°	8.17

NC/C=C/C=C\C1CCC1:

conformer	shape	energy above the lowest (kJ/mol)
1	H11-N1-C2-C3 -176°; N1-C2-C3-C4 -124°; C3-C4-C5-C6 -180°; C5-C6-C7-C8 -128°	0.00
2	H11-N1-C2-C3 -64°; N1-C2-C3-C4 -114°; C3-C4-C5-C6 -179°; C5-C6-C7-C8 128°	0.11
3	H11-N1-C2-C3 175°; N1-C2-C3-C4 -9°; C3-C4-C5-C6 178°; C5-C6-C7-C8 129°	0.98
4	H11-N1-C2-C3 -66°; N1-C2-C3-C4 124°; C3-C4-C5-C6 180°; C5-C6-C7-C8 81°	7.74

NC/C=C/C=C/[C@@H]1CO1:

conformer	shape	energy above the lowest (kJ/mol)
1	H10-N1-C2-C3 176°; N1-C2-C3-C4 126°; C3-C4-C5-C6 -179°; C5-C6-C7-C8 -151°	0.00
2	H10-N1-C2-C3 -60°; N1-C2-C3-C4 0°; C3-C4-C5-C6 -179°; C5-C6-C7-C8 -153°	0.36
3	H10-N1-C2-C3 -52°; N1-C2-C3-C4 117°; C3-C4-C5-C6 -179°; C5-C6-C7-C8 69°	2.95
4	H10-N1-C2-C3 -177°; N1-C2-C3-C4 -123°; C3-C4-C5-C6 -180°; C5-C6-C7-C8 68°	2.99
5	H10-N1-C2-C3 -59°; N1-C2-C3-C4 1°; C3-C4-C5-C6 -180°; C5-C6-C7-C8 69°	3.08

NC/C=C/C=C\[C@@H]1CO1:

conformer	shape	energy above the lowest (kJ/mol)
1	H10-N1-C2-C3 53°; N1-C2-C3-C4 -118°; C3-C4-C5-C6 177°; C5-C6-C7-C8 -150°	0.00
2	H10-N1-C2-C3 64°; N1-C2-C3-C4 116°; C3-C4-C5-C6 179°; C5-C6-C7-C8 -149°	0.08
3	H10-N1-C2-C3 -66°; N1-C2-C3-C4 123°; C3-C4-C5-C6 179°; C5-C6-C7-C8 79°	4.48
4	H10-N1-C2-C3 -176°; N1-C2-C3-C4 -125°; C3-C4-C5-C6 178°; C5-C6-C7-C8 81°	4.57
5	H10-N1-C2-C3 -59°; N1-C2-C3-C4 0°; C3-C4-C5-C6 -180°; C5-C6-C7-C8 -82°	7.16